**Conformers of O=C(NCS)NCCl, calculated (isolated molecules, atoms numbered as in the SMILES, hydrogens last, from a machine-learned potential, ±0.1 kcal/mol)**

conformer  shape                                                                                       energy above the lowest (kcal/mol)
1          O1-C2-N3-C4 7°; C2-N3-C4-S5 74°; N3-C4-S5-H12 -70°; O1-C2-N6-C7 178°; C2-N6-C7-Cl8 73°      0.00
2          O1-C2-N3-C4 6°; C2-N3-C4-S5 -177°; N3-C4-S5-H12 68°; O1-C2-N6-C7 179°; C2-N6-C7-Cl8 73°     2.27
3          O1-C2-N3-C4 -6°; C2-N3-C4-S5 -176°; N3-C4-S5-H12 81°; O1-C2-N6-C7 -179°; C2-N6-C7-Cl8 -72°  2.88
4          O1-C2-N3-C4 151°; C2-N3-C4-S5 82°; N3-C4-S5-H12 52°; O1-C2-N6-C7 -13°; C2-N6-C7-Cl8 -95°    2.95

15
O=C(NCS)NCCl conformer 1, 0.00 kcal/mol
O 1.0589 1.4557 0.7558
C 0.2927 0.5278 0.5876
N -0.3831 0.2999 -0.5880
C -0.0354 1.1429 -1.7064
S 1.5693 0.7781 -2.4812
N -0.0008 -0.3550 1.6114
C -0.8982 -1.4310 1.5196
Cl -0.2850 -2.8385 0.5242
H -0.5454 -0.6704 -0.8147
H -0.0413 2.1745 -1.3738
H -0.7792 1.0130 -2.4871
H 2.2943 1.2164 -1.4454
H 0.6689 -0.3390 2.3600
H -1.0940 -1.8407 2.5018
H -1.8215 -1.1338 1.0361

15
O=C(NCS)NCCl conformer 2, 2.27 kcal/mol
O -0.2275 1.2260 -1.8184
C 0.2127 0.5611 -0.9025
N -0.5622 0.0557 0.1107
C -1.9965 0.2311 -0.0166
S -2.8601 -0.3957 1.4343
N 1.5707 0.3116 -0.7829
C 2.1689 -0.4278 0.2484
Cl 1.8777 -2.2337 0.1500
H -0.2729 -0.8163 0.5278
H -2.2100 1.2823 -0.1748
H -2.4039 -0.3238 -0.8629
H -2.4001 0.5256 2.2881
H 2.0790 0.4576 -1.6373
H 1.7795 -0.1404 1.2180
H 3.2446 -0.3133 0.2181

15
O=C(NCS)NCCl conformer 3, 2.88 kcal/mol
O -0.6907 2.0952 -0.1795
C -0.5628 0.9347 0.1577
N 0.5669 0.2018 -0.0798
C 1.6032 0.8286 -0.8818
S 2.9578 -0.3133 -1.2061
N -1.5545 0.2784 0.8714
C -1.4853 -1.0510 1.3112
Cl -1.6486 -2.2993 -0.0224
H 0.4803 -0.7976 -0.1721
H 1.2073 1.2128 -1.8192
H 2.0265 1.6658 -0.3329
H 2.3735 -0.9521 -2.2255
H -2.4513 0.7278 0.8121
H -2.2949 -1.2645 1.9967
H -0.5274 -1.2673 1.7702

15
O=C(NCS)NCCl conformer 4, 2.95 kcal/mol
O -0.3045 2.0604 0.8445
C -0.2163 0.8983 0.5045
N -1.2292 -0.0126 0.7361
C -1.4879 -1.1651 -0.0870
S -0.4378 -2.6180 0.2604
N 0.8996 0.3699 -0.0959
C 1.9105 1.2159 -0.5956
Cl 1.7101 1.5712 -2.3629
H -2.0336 0.4318 1.1438
H -1.3214 -0.9636 -1.1465
H -2.5274 -1.4446 0.0481
H -0.6770 -2.6449 1.5760
H 0.9637 -0.6253 -0.2335
H 1.8649 2.1709 -0.0884
H 2.8864 0.7558 -0.5038